# Bonds broken and formed, calculated (gas phase, 298.15 K, bond dissociation enthalpies in kJ/mol, machine-learned potential, ±2 kJ/mol)

CON1CCC(Cl)CC1=O + CCl → CON1CCC(C)CC1=O + ClCl
Broken: C-Cl in CON1CCC(Cl)CC1=O 353.6, C-Cl in CCl 349.7
Formed: C-C in CON1CCC(C)CC1=O 374.9, Cl-Cl in ClCl 242.0
ΔH = 703.3 - 616.9 = 86.4 kJ/mol